Enthalpies of isomers (computed, isolated molecules, 298.15 K)

**C9H12N4O2 (±0.011 eV)**

isomer,enthalpy above the lowest of these (eV)
C#C[C@H]1[C@H](C#N)[C@@H](CN)NC[C@@H]1[N+](=O)[O-],0.000
C#C[C@H]1[C@@H](C#N)[C@H](CN)NC[C@H]1[N+](=O)[O-],0.023
C#C[C@H]1[C@H](C#N)[C@@H](CN)NC[C@H]1[N+](=O)[O-],0.032
C#C[C@H]1[C@H](C#N)[C@H](CN)NC[C@H]1[N+](=O)[O-],0.035

**C15H22FN3O4S (±0.015 eV)**

isomer,enthalpy above the lowest of these (eV)
C#C[C@H]1CC[C@H](S(=O)(=O)[C@@H]2C[C@@H](C(N)=O)NC[C@]2(F)NC(C)=O)C1,0.000
C#C[C@H]1CC[C@H](S(=O)(=O)[C@H]2C[C@@H](C(N)=O)NC[C@@]2(F)NC(C)=O)C1,0.048
C#C[C@H]1CC[C@H](S(=O)(=O)[C@H]2C[C@H](C(N)=O)NC[C@]2(F)NC(C)=O)C1,0.055
C#C[C@H]1CC[C@H](S(=O)(=O)[C@H]2C[C@H](C(N)=O)NC[C@@]2(F)NC(C)=O)C1,0.124

**C14H18O (±0.011 eV)**

isomer,enthalpy above the lowest of these (eV)
COC/C=C(\c1ccc(C)cc1)C1CC1,0.000
COC/C=C(/c1ccc(C)cc1)C1CC1,0.026

**C8H16BrF3N2OSSi (±0.012 eV)**

isomer,enthalpy above the lowest of these (eV)
C[Si](C)(C)NN[C@H]1SC[C@H](Br)[C@@H]1OC(F)(F)F,0.000
C[Si](C)(C)NN[C@H]1SC[C@@H](Br)[C@@H]1OC(F)(F)F,0.061
C[Si](C)(C)NN[C@H]1SC[C@H](Br)[C@H]1OC(F)(F)F,0.088
C[Si](C)(C)NN[C@H]1SC[C@@H](Br)[C@H]1OC(F)(F)F,0.126

**C7H13O2P (±0.02 eV)**

isomer,enthalpy above the lowest of these (eV)
COCCC(=C=O)P(C)C,0.000
C=C(O)CO/C=C/P(C)C,0.190
C#CC[C@H](O)[C@@H](O)P(C)C,0.646

**C10H12N4OS (±0.03 eV)**

isomer,enthalpy above the lowest of these (eV)
O[C@H](c1nncc2nc[nH]c12)[C@@H]1CCCS1,0.000
CCc1c(N)c(OC)nc2cc(S)nnc12,0.093
Cc1n[nH]c(N(C)C)c1C(=O)c1nccs1,0.430
CCN(Cc1nnsn1)c1cccc(O)c1,0.643
C[C@](S)(COc1ccccc1)n1ncnn1,1.131
CN[C@H]1Sc2nnc3c(c21)[C@H](/C=N/O)CC3,2.936

**C4H8O2S (±0.007 eV)**

isomer,enthalpy above the lowest of these (eV)
CO/C=C/[S@](C)=O,0.000
CO/C=C\[S@](C)=O,0.154

**C9H13NO2 (±0.01 eV)**

isomer,enthalpy above the lowest of these (eV)
N#C[C@H]1CCO[C@H]2OCC[C@H]2C1,0.000
N#C[C@H]1CCO[C@@H]2OCC[C@@H]2C1,0.075
N#C[C@H]1CCO[C@H]2OCC[C@@H]2C1,0.122
N#C[C@H]1CCO[C@@H]2OCC[C@H]2C1,0.143